## Calculated tautomers (isolated molecules, 298.15 K, from a machine-learned potential, ±1.9 kJ/mol)

| tautomer A | tautomer B | ΔH (A to B) (kJ/mol) | ΔG (A to B) (kJ/mol) | B at equilibrium (%) |
| --- | --- | --- | --- | --- |
| CC(C)C=CC=CO | CC(C)C=CCC=O | -16 | -18 | >99 |
| CC(C=CCC(=O)O)=CO | CC(C=O)C=CCC(=O)O | -11 | -13 | >99 |
| CC(C=O)C=CC=C(O)O | CC(C=O)C=CCC(=O)O | -84 | -89 | >99 |
| CC(C=CC=C(O)O)=CO | CC(C=O)C=CCC(=O)O | -96 | -96 | >99 |